## Bonds broken and formed (calculated, gas phase, 298.15 K, bond dissociation enthalpies in kcal/mol, ±0.6 kcal/mol)

CNc1conn1 + hydrogen chloride, Cl → CNCl + c1conn1; broken N-C in CNc1conn1 108.6, Cl-H in hydrogen chloride, Cl 103.0; formed N-Cl in CNCl 59.5, C-H in c1conn1 122.2; ΔH 211.6 - 181.7 = 29.9 kcal/mol

N#Cc1ccc2cccc(Cl)c2c1 + hydrogen bromide, Br → Clc1cccc2ccc(Br)cc12 + hydrogen cyanide, C#N; broken C-C in N#Cc1ccc2cccc(Cl)c2c1 133.4, Br-H in hydrogen bromide, Br 87.2; formed C-Br in Clc1cccc2ccc(Br)cc12 82.1, C-H in hydrogen cyanide, C#N 126.3; ΔH 220.6 - 208.4 = 12.2 kcal/mol

COC(C=O)Oc1nnn[nH]1 + methane, C → COc1nnn[nH]1 + COCC=O; broken O-C in COC(C=O)Oc1nnn[nH]1 56.5, C-H in methane, C 104.7; formed O-C in COc1nnn[nH]1 69.2, C-H in COCC=O 82.9; ΔH 161.2 - 152.1 = 9.1 kcal/mol

NC(S)C(=O)NCCc1ccccc1 + chlorine, ClCl → NC(S)(Cl)C(=O)NCCc1ccccc1 + hydrogen chloride, Cl; broken C-H in NC(S)C(=O)NCCc1ccccc1 80.5, Cl-Cl in chlorine, ClCl 57.8; formed C-Cl in NC(S)(Cl)C(=O)NCCc1ccccc1 63.1, H-Cl in hydrogen chloride, Cl 103.0; ΔH 138.3 - 166.1 = -27.8 kcal/mol

CCc1cccc(NC(=O)CO)c1 + chlorine, ClCl → CCc1cc(Cl)cc(NC(=O)CO)c1 + hydrogen chloride, Cl; broken C-H in CCc1cccc(NC(=O)CO)c1 112.8, Cl-Cl in chlorine, ClCl 57.8; formed C-Cl in CCc1cc(Cl)cc(NC(=O)CO)c1 96.8, H-Cl in hydrogen chloride, Cl 103.0; ΔH 170.6 - 199.8 = -29.2 kcal/mol

c1ccc(CNc2ccccc2)cc1 + chloromethane, CCl → toluene, Cc1ccccc1 + ClCNc1ccccc1; broken C-C in c1ccc(CNc2ccccc2)cc1 93.9, C-Cl in chloromethane, CCl 83.6; formed C-C in toluene, Cc1ccccc1 103.0, C-Cl in ClCNc1ccccc1 78.6; ΔH 177.5 - 181.6 = -4.1 kcal/mol